Isomers (calculated, gas phase, 298.15 K):

**C8H10O2S2 (±0.01 eV)**

isomer: relative enthalpy (eV)
- C#C[C@@H]1CCS[C@H](C(=O)O)SC1: 0.017
- C#C[C@@H]1CCS[C@@H](C(=O)O)SC1: 0.000

**C11H12O2 (±0.02 eV)**

- C=CO[C@@H](C=C)Oc1ccccc1: 2.258
- C=C(/C=C/CO)Oc1ccccc1: 1.939
- COCC(=C=O)Cc1ccccc1: 1.851
- C/C(=C\c1ccc(C)cc1)C(=O)O: 0.000

**C16H23F4NS2Si (±0.015 eV)**

- C[Si](C)(CCSc1ccccc1)[C@@H]1CC[C@H](C(F)(F)F)[C@](N)(F)S1: 0.196
- C[Si](C)(CCSc1ccccc1)[C@@H]1CC[C@H](C(F)(F)F)[C@@](N)(F)S1: 0.067
- C[Si](C)(CCSc1ccccc1)[C@@H]1CC[C@@H](C(F)(F)F)[C@](N)(F)S1: 0.029
- C[Si](C)(CCSc1ccccc1)[C@@H]1CC[C@@H](C(F)(F)F)[C@@](N)(F)S1: 0.000

**C12H10N2O (±0.011 eV)**

- c1cc([C@H]2O[C@H]2c2ccncc2)ccn1: 0.069
- c1cc([C@@H]2O[C@H]2c2ccncc2)ccn1: 0.000

**C11H17N3S (±0.011 eV)**

- c1cc(CS[C@@H]2CC[C@@H]3C[C@H]3NC2)[nH]n1: 0.661
- c1cc(CS[C@@H]2CC[C@H]3C[C@@H]3NC2)[nH]n1: 0.603
- c1cc(CS[C@@H]2CC[C@H]3C[C@H]3NC2)[nH]n1: 0.045
- c1cc(CS[C@@H]2CC[C@@H]3C[C@@H]3NC2)[nH]n1: 0.000

**C14H14O2 (±0.03 eV)**

- C#CC/C=C/[C@@H](OC=C)Oc1ccccc1: 4.256
- C#CCC(=O)/C=C/[C@@H](O)c1ccc(C)cc1: 3.092
- C=C/C=C(/C(=O)Cc1ccccc1)[C@@H]1CO1: 2.979
- C#CC[C@@H]1CC[C@@H](Oc2ccccc2)C1=O: 2.839
- C#CC/C=C/C(=O)OCCc1ccccc1: 2.671
- CCc1ccc2cccc(OC(C)=O)c2c1: 0.000